# Geometry and vibrations, calculated (isolated molecules, Å, at the energy minimum)

## CS[C@H]1O[C@H]1CC#N, C5H7NOS

15
CS[C@H]1O[C@H]1CC#N
S 0.6425 1.2587 0.5218
H 0.4301 -2.8087 -0.4055
H -0.3521 3.2047 -0.4993
H 0.7130 2.3271 -1.6323
C 0.5851 2.6639 -0.6075
H -1.7552 -1.5584 -0.0606
C 0.3956 -1.9244 0.2305
H -1.7013 0.9150 -0.0246
C 0.2963 -2.3503 1.6263
H 1.3163 -1.3631 0.0859
H 1.4083 3.3191 -0.3356
N 0.1943 -2.6750 2.7308
C -0.7585 0.3874 -0.1128
C -0.7895 -1.0752 -0.1611
O -0.6250 -0.3208 -1.3559

Frequencies (harmonic, cm-1): 39, 54, 125, 161, 172, 239, 345, 364, 422, 471, 533, 732, 760, 797, 893, 952, 960, 981, 996, 1049, 1120, 1164, 1236, 1286, 1319, 1345, 1362, 1472, 1476, 1478, 1492, 2301, 3052, 3073, 3127, 3136, 3145, 3148, 3157
Zero-point energy: 298.7 kJ/mol
Entropy at 298.15 K (vibrations below 60 cm^-1 counted as 60): 395.2 J/(mol K)
Rotational constants (GHz): 3.300, 1.028, 0.851

## CS[C@H]1O[C@@H]1CC#N, C5H7NOS

15
CS[C@H]1O[C@@H]1CC#N
C 0.8572 2.0376 -2.0909
N -0.9310 -0.8919 3.7767
H 0.9135 1.2104 -2.7929
C -0.9043 -1.2338 2.6732
S 1.2791 1.4757 -0.4299
H 1.5918 2.7911 -2.3626
C -0.8476 -1.6464 1.2711
H 1.2599 -1.0788 0.9212
C 0.2579 -0.9343 0.5320
H -1.0171 0.6599 -0.2869
O 0.1605 -0.9942 -0.8854
H -0.6810 -2.7227 1.2270
H -1.8029 -1.4370 0.7929
H -0.1337 2.4853 -2.1079
C -0.0023 0.2789 -0.2375

Frequencies (harmonic, cm-1): 41, 74, 98, 151, 166, 265, 311, 360, 374, 470, 523, 734, 788, 802, 910, 951, 964, 980, 1006, 1068, 1115, 1150, 1232, 1273, 1310, 1333, 1359, 1476, 1478, 1480, 1492, 2302, 3052, 3070, 3120, 3130, 3145, 3147, 3156
Zero-point energy: 298.2 kJ/mol
Entropy at 298.15 K (vibrations below 60 cm^-1 counted as 60): 397.6 J/(mol K)
Rotational constants (GHz): 4.099, 0.821, 0.724

## CCO[C@]12CNC[C@]3(CO)OCC[C@@]31C[C@H](C(F)F)C2, C14H23F2NO3

43
CCO[C@]12CNC[C@]3(CO)OCC[C@@]31C[C@H](C(F)F)C2
H -0.6067 1.8094 2.7562
C -1.1843 1.6212 -0.1693
H -3.7254 1.9326 -1.3700
H 0.2067 3.0563 1.8032
C -3.2205 0.9787 -1.5214
H -0.7769 -0.4264 -2.7884
H 1.8379 -2.1686 -1.9458
H 1.8849 -3.7782 -0.0353
H 2.7351 -0.2488 -0.1491
H -1.5316 -1.2601 0.8735
H -1.7000 -1.0804 -1.4373
H 0.1220 -2.5192 -2.1899
C 0.9176 -2.4772 -1.4407
N 2.4734 0.6560 -0.5261
H 1.6310 1.4324 3.5582
C -1.0507 -0.4363 1.3939
H 1.8529 2.5037 0.1716
H -1.8200 0.1125 1.9354
H -0.2476 -0.8367 3.3874
H 0.1836 -4.1575 -0.3222
H -0.5885 2.5170 -0.3440
H 2.8794 1.6149 1.2825
C 0.3505 2.1031 2.3112
C 0.8253 1.0246 1.3308
C 1.3713 0.4667 -1.4514
H 1.3983 -4.5670 -1.5415
O 1.2085 -0.1159 2.1032
H 1.7159 -0.0824 -2.3284
C 0.1852 -0.2616 -0.8196
H -1.9901 1.9012 0.5096
H -1.4688 1.7786 -2.3219
O 1.3198 2.3119 3.3168
F -3.6462 0.1318 -0.5411
H 1.0517 1.4506 -1.8079
C 0.0490 -0.9291 2.3409
C 2.0594 1.5083 0.5755
C -1.0371 -0.2698 -1.7425
C 1.1072 -3.8293 -0.7952
F -3.6531 0.4585 -2.7017
C -1.7190 1.0866 -1.5175
O 0.5795 -1.5643 -0.4098
H 0.3320 -1.9580 2.1360
C -0.3119 0.5097 0.4327

Frequencies (harmonic, cm-1): 32, 45, 64, 77, 85, 105, 122, 144, 159, 175, 193, 227, 243, 252, 272, 291, 315, 331, 338, 346, 360, 386, 436, 466, 488, 493, 518, 560, 562, 620, 660, 672, 710, 723, 743, 795, 821, 829, 843, 855, 886, 891, 909, 929, 940, 968, 993, 1009, 1032, 1046, 1063, 1072, 1088, 1089, 1100, 1125, 1132, 1134, 1143, 1157, 1166, 1178, 1182, 1188, 1195, 1207, 1218, 1243, 1253, 1263, 1271, 1289, 1303, 1311, 1317, 1325, 1335, 1345, 1364, 1370, 1380, 1383, 1392, 1395, 1404, 1412, 1423, 1432, 1441, 1477, 1488, 1492, 1493, 1500, 1503, 1506, 1510, 1516, 1529, 1535, 3005, 3007, 3030, 3033, 3038, 3046, 3048, 3052, 3060, 3069, 3073, 3085, 3092, 3093, 3100, 3113, 3116, 3117, 3129, 3132, 3137, 3502, 3775
Zero-point energy: 977.6 kJ/mol
Entropy at 298.15 K (vibrations below 60 cm^-1 counted as 60): 584.0 J/(mol K)
Rotational constants (GHz): 0.435, 0.301, 0.236

## CCO[C@]12CNC[C@]3(CO)OCC[C@@]31C[C@@H](C(F)F)C2, C14H23F2NO3

43
CCO[C@]12CNC[C@]3(CO)OCC[C@@]31C[C@@H](C(F)F)C2
H 1.6015 -1.0408 -2.3400
C 4.0940 -0.2052 0.1594
H 1.2907 2.2377 0.5206
H -3.2163 -1.1149 -0.8843
C 0.4744 0.2340 0.6185
H 0.8466 -0.5373 2.5955
H -1.7859 -3.0504 -2.2859
H 4.9723 -0.1955 0.8034
C 0.0431 0.4176 -1.8803
C 0.5214 -0.9403 -2.4045
C -2.3789 -1.4054 -1.5185
C -0.8839 2.2890 0.4345
H 0.8655 1.1243 -1.7986
C 2.8349 -0.0996 0.9864
H -0.7146 0.8455 -2.5368
H 2.7928 -0.9147 1.7150
H 0.7815 -2.3605 1.0017
H 4.0925 -1.1329 -0.4101
C -1.6631 1.0740 -0.0852
H -2.0914 -1.9148 1.0579
H -1.2701 -3.2387 0.2494
F -0.9485 4.1518 1.8705
C 0.0949 -0.6412 1.8124
C -0.5784 0.0868 -0.5131
F -1.9134 2.3161 2.5567
H -2.6256 3.4353 1.0804
H 2.8166 0.8433 1.5419
H -0.6859 2.9728 -0.3921
H -0.8437 -0.2822 2.2419
H -2.3377 1.3295 -0.9019
C -1.1731 -2.1931 0.5338
C -1.0632 -1.3539 -0.7361
H 4.1631 0.6275 -0.5380
O 1.7349 -0.1710 0.0945
H 0.2024 -1.1125 -3.4340
O -0.0504 -1.9462 -1.5564
H 0.5228 1.8816 2.0609
C -1.6659 3.0747 1.4506
C 0.4447 1.7329 0.9837
H -2.2632 0.6463 0.7208
O -2.6337 -2.7189 -1.9694
N -0.0648 -2.0396 1.4601
H -2.3386 -0.7111 -2.3652

Frequencies (harmonic, cm-1): 32, 53, 70, 79, 93, 102, 124, 144, 156, 189, 204, 215, 236, 257, 261, 297, 317, 329, 336, 354, 369, 380, 442, 462, 482, 497, 522, 535, 576, 628, 637, 675, 706, 718, 740, 799, 822, 831, 854, 868, 882, 892, 906, 932, 943, 966, 989, 1007, 1040, 1044, 1064, 1070, 1081, 1092, 1099, 1122, 1132, 1134, 1147, 1154, 1161, 1179, 1184, 1188, 1193, 1208, 1223, 1245, 1255, 1262, 1274, 1282, 1296, 1312, 1315, 1333, 1335, 1343, 1365, 1369, 1381, 1384, 1393, 1396, 1404, 1412, 1428, 1433, 1439, 1478, 1489, 1492, 1494, 1499, 1502, 1507, 1512, 1515, 1529, 1536, 3001, 3004, 3036, 3040, 3040, 3044, 3047, 3050, 3062, 3063, 3065, 3090, 3091, 3091, 3102, 3112, 3113, 3118, 3128, 3129, 3131, 3501, 3775
Zero-point energy: 977.7 kJ/mol
Entropy at 298.15 K (vibrations below 60 cm^-1 counted as 60): 582.3 J/(mol K)
Rotational constants (GHz): 0.433, 0.297, 0.228